Reaction enthalpies from bond strengths (computed, isolated molecules, 298.15 K, bond dissociation enthalpies in kJ/mol, machine-learned potential, ±1.9 kJ/mol)

C#CCC(=O)OO + water, O → hydrogen peroxide, OO + carboxymethylacetylene, C#CCC(=O)O; broken O-O in C#CCC(=O)OO 189, O-H in water, O 496; formed O-O in hydrogen peroxide, OO 210, O-H in carboxymethylacetylene, C#CCC(=O)O 459; ΔH 685 - 669 = 16 kJ/mol